Reaction enthalpies from bond strengths, computed (isolated molecules, 298.15 K, bond dissociation enthalpies in kcal/mol, machine-learned potential, ±0.5 kcal/mol)

N#CCOCC1CC1 + O -> OOCC1CC1 + CC#N: ΔH 54.0 kcal/mol
  broken: O-C in N#CCOCC1CC1 75.4, O-H in O 118.6
  formed: O-O in OOCC1CC1 43.7, C-H in CC#N 96.3